Bonds broken and formed (calculated, gas phase, 298.15 K, bond dissociation enthalpies in kcal/mol, machine-learned potential, ±0.5 kcal/mol):

Fc1ccc(Cl)nn1 + F → Fc1ccc(F)nn1 + Cl: ΔH 1.0 kcal/mol
  broken: C-Cl in Fc1ccc(Cl)nn1 93.0, F-H in F 136.3
  formed: C-F in Fc1ccc(F)nn1 125.3, Cl-H in Cl 103.0

N#Cc1ccc(Cl)nn1 + ClCl → N#Cc1nnc(Cl)cc1Cl + Cl: ΔH -26.0 kcal/mol
  broken: C-H in N#Cc1ccc(Cl)nn1 113.3, Cl-Cl in ClCl 57.8
  formed: C-Cl in N#Cc1nnc(Cl)cc1Cl 94.1, H-Cl in Cl 103.0

N#Cc1ccc(F)nn1 + OO → Oc1ccc(F)nn1 + N#CO: ΔH -57.4 kcal/mol
  broken: C-C in N#Cc1ccc(F)nn1 125.9, O-O in OO 50.1
  formed: C-O in Oc1ccc(F)nn1 115.8, C-O in N#CO 117.6